**Geometry of CC(=O)NCSCO, C4H9NO2S, computed (isolated molecules, Å, at the energy minimum)**

Rotational constants (GHz): 2.627, 1.198, 0.931

17
CC(=O)NCSCO
O 1.3028 -0.7188 -0.1147
C 0.2480 -1.2036 0.2811
H 0.9694 -3.0052 1.1286
O 1.3104 1.9546 0.5949
C 0.2150 -2.2567 1.3539
H 0.4809 -1.7861 2.2989
C 0.5291 2.4493 -0.4410
H 0.9433 2.2089 -1.4228
H 0.4735 3.5301 -0.3324
N -0.9483 -0.8192 -0.2179
C -1.0749 0.2582 -1.1701
H -0.7573 -2.7330 1.4534
H -1.7795 -1.1484 0.2390
H -0.2131 0.2314 -1.8325
H -1.9771 0.0923 -1.7525
H 1.4936 1.0237 0.3977
S -1.2159 1.9225 -0.4638